# Calculated reaction enthalpies from bond strengths (gas phase, 298.15 K, bond dissociation enthalpies in kcal/mol, ±0.6 kcal/mol)

CS(=O)(=O)CS(=O)(=O)NCN + ClCl → CS(=O)(=O)CS(=O)(=O)NCCl + NCl
Broken: C-N in CS(=O)(=O)CS(=O)(=O)NCN 86.1, Cl-Cl in ClCl 57.8
Formed: C-Cl in CS(=O)(=O)CS(=O)(=O)NCCl 80.9, N-Cl in NCl 61.3
ΔH = 143.9 - 142.2 = 1.7 kcal/mol